## Proton affinities of NCOCc1ccc(F)cc1, calculated (gas phase, 298.15 K, from a machine-learned potential, ±0.5 kcal/mol)

ion formed: atom, proton affinity (kcal/mol)
[NH3+]COCc1ccc(F)cc1: N, 218.5